# Electron affinities of radicals (computed, gas phase, 298.15 K, from a machine-learned potential, ±2 kJ/mol)

| radical | anion | electron affinity (kJ/mol) |
| --- | --- | --- |
| CN(CN)c1cccc(C([NH])=O)c1C=NOC(F)(F)F | CN(CN)c1cccc(C([NH-])=O)c1C=NOC(F)(F)F | 332 |
| CN(CN)c1nc([N]C(=O)N(C)c2nnsn2)nc(C#N)c1N | CN(CN)c1nc([N-]C(=O)N(C)c2nnsn2)nc(C#N)c1N | 301 |
| CN(CN)c1nc(NC(=O)N(C)c2nnsn2)nc(C#N)c1[NH] | CN(CN)c1nc(NC(=O)N(C)c2nnsn2)nc(C#N)c1[NH-] | 257 |
| CN(C[N]C(=O)c1ncno1)C(=O)c1conn1 | CN(C[N-]C(=O)c1ncno1)C(=O)c1conn1 | 374 |
| CN(CNO)c1nnoc1[S] | CN(CNO)c1nnoc1[S-] | 276 |
| CN(C[O])C1CCCC1 | CN(C[O-])C1CCCC1 | 204 |
| CN(CO)C1=CN=C[N]1 | CN(CO)c1cnc[n-]1 | 211 |
| CN(C[O])c1cnon1 | CN(C[O-])c1cnon1 | 286 |
| CN(C[O])c1nncs1 | CN(C[O-])c1nncs1 | 282 |